Computed positions (Å), a relaxed molecule. Atoms in the order of the SMILES, hydrogens last

atom x y z
C1 -0.802 2.082 -0.715
C2 0.045 2.016 0.320
Si3 1.767 1.369 0.130
O4 2.099 0.047 1.053
C5 1.655 -1.261 0.718
C6 0.189 -1.325 0.436
C7 -0.419 -1.489 -0.779
C8 -1.836 -1.408 -0.704
C9 -2.274 -1.184 0.570
S10 -0.974 -1.076 1.675
H11 -1.804 2.480 -0.619
H12 -0.514 1.732 -1.699
H13 -0.301 2.373 1.285
H14 2.750 2.370 0.576
H15 1.955 1.041 -1.303
H16 2.186 -1.619 -0.169
H17 1.925 -1.902 1.555
H18 0.136 -1.648 -1.692
H19 -2.497 -1.512 -1.551
H20 -3.288 -1.083 0.916

SMILES: C=C[SiH2]OCc1cccs1